# Cube of single atoms of S, S19, computed

Start (Å):
S 0.00 0.05 -0.10
S 1.74 -0.01 -0.06
S 3.60 -0.06 -0.11
S 3.84 1.59 0.06
S 3.87 3.41 -0.05
S 2.29 3.95 -0.02
S 0.64 3.88 0.04
S 0.09 2.63 0.08
S 0.04 0.03 2.75
S 2.70 -0.02 3.79
S 3.88 0.62 3.90
S 3.90 2.42 3.87
S 3.43 3.85 3.85
S 1.53 3.93 3.84
S -0.07 3.57 3.74
S 0.01 1.76 3.88
S 3.92 0.07 1.98
S 3.89 3.70 2.01
S 0.02 3.89 1.88

Relaxed: S13 and S6
Energy released: 6932 kJ/mol, ±2%

Heated to 2200 K, 1.5 ps at each temperature: S5, S4, 2 S3 and 2 S2

---

# Pair of linked rings of single atoms of H and Li, H12Li12

Start (Å):
Li 2.88 -0.05 0.01
Li 2.31 1.40 -0.01
Li 1.42 2.43 0.05
Li 0.08 2.80 0.02
Li -1.42 2.52 -0.09
Li -2.41 1.35 -0.07
Li -2.60 0.02 -0.02
Li -2.33 -1.33 -0.05
Li -1.41 -2.42 0.11
Li -0.01 -2.75 0.07
Li 1.47 -2.46 -0.01
Li 2.39 -1.36 -0.01
H 5.86 0.02 0.08
H 5.17 -0.00 1.27
H 4.32 -0.04 2.34
H 2.98 -0.01 2.65
H 1.42 0.07 2.45
H 0.51 -0.04 1.30
H 0.19 0.01 -0.08
H 0.60 -0.02 -1.40
H 1.43 -0.04 -2.50
H 3.01 -0.01 -2.83
H 4.19 -0.02 -2.40
H 5.20 0.03 -1.42

Relaxed: H2Li12 and 5 H2
Energy released: 4450 kJ/mol, ±2%

Relaxed positions (Å):
Li 3.30 -0.04 0.22
Li 2.21 3.01 0.04
Li 1.46 5.81 0.39
Li -0.82 4.02 -0.05
Li -3.58 4.83 -0.39
Li -3.31 1.90 -0.23
Li -5.26 0.09 0.86
Li -3.00 -1.49 0.03
Li -3.40 -4.33 0.44
Li -0.59 -3.85 -0.05
Li 1.53 -5.86 -0.33
Li 2.55 -3.20 0.16
H 10.11 -0.30 5.21
H 10.45 0.22 5.62
H 5.39 0.58 0.89
H 5.41 -0.16 1.00
H 1.42 0.14 4.50
H 0.76 0.10 4.18
H 2.88 1.52 -0.05
H 1.54 -0.09 -3.96
H 1.48 -0.66 -4.42
H 0.74 -0.40 -7.84
H 0.70 -0.05 -7.19
H 3.27 -1.71 0.41

Heated to 2200 K, 1.5 ps at each temperature: HLi5, Li3, Li2, HLi, 5 H2 (hydrogen) and Li

---

# Star of single atoms of S and Zn, Zn10S11

Start (Å):
S 0.15 8.50 -0.04
Zn -0.76 6.14 0.02
S -1.52 3.87 -0.03
Zn -2.34 1.59 0.04
S -3.04 -0.77 -0.13
Zn -3.94 -3.29 0.06
S -4.65 -5.63 0.02
Zn -2.24 -4.95 0.03
S -0.22 -3.50 -0.10
Zn 1.70 -1.87 -0.04
S 3.80 -0.52 -0.05
Zn 5.81 0.86 0.12
S 7.73 2.44 -0.14
Zn 3.80 2.75 0.04
S 1.26 2.64 -0.02
Zn -3.75 2.71 0.04
S -6.10 2.55 0.15
Zn -5.77 0.90 0.05
S 2.22 -4.96 0.09
Zn 4.36 -6.47 0.02
S 3.83 -3.11 -0.06

Relaxed: Zn9S11 and Zn
Energy released: 23.9 eV, ±2%

Relaxed positions (Å):
S (-1.28, 7.51, -3.51); Zn (-1.09, 6.84, -1.50); S (-0.90, 6.25, 0.57); Zn (0.39, 4.20, 0.03); S (-0.19, 0.35, -0.70); Zn (-1.09, -1.58, 0.21); S (-2.87, -2.74, -0.29); Zn (-1.86, -4.60, -0.42); S (-0.81, -6.49, -0.63); Zn (1.55, -3.71, 1.12); S (0.60, -1.91, 1.82); Zn (1.60, -0.14, 0.70); S (3.60, 0.72, 0.88); Zn (2.99, 2.52, -0.09); S (2.35, 4.40, -0.90); Zn (-2.30, 4.55, 0.72); S (-3.33, 2.71, 0.84); Zn (-1.34, 2.00, 0.18); S (0.35, -6.29, 1.08); Zn (1.75, -9.08, -0.49); S (2.23, -5.63, 0.45)